Electron affinities of radicals, calculated (gas phase, 298.15 K, machine-learned potential, ±0.6 kcal/mol)

radical: anion, electron affinity (kcal/mol)
C[Si](C)(C)[CH]C(=O)C=[N+]=[N-]: C[Si](C)(C)[CH-]C(=O)C=[N+]=[N-], 54.7
[C]#Cc1cccc(CCC(F)(F)F)c1: [C-]#Cc1cccc(CCC(F)(F)F)c1, 78.3
[CH2]S(=O)(=O)c1cc(C#N)on1: [CH2-]S(=O)(=O)c1cc(C#N)on1, 72.0
O=C1[N]C(c2ccc(F)cc2)C1C1CO1: O=C1[N-]C(c2ccc(F)cc2)C1C1CO1, 75.7
O=C1NC(c2ccc(F)cc2)[C]1C1CO1: O=C1NC(c2ccc(F)cc2)[C-]1C1CO1, 52.0